Computed geometry (isolated molecules, Å, at the energy minimum):

C[C@@H]1C[C@@]2(Cl)C[C@@H](O)NCO[C@@]2(C)[C@](C)(SC(F)F)[C@H](C)N1, C14H25ClF2N2O2S:

Rotational constants (GHz): 0.387, 0.198, 0.175

47
C[C@@H]1C[C@@]2(Cl)C[C@@H](O)NCO[C@@]2(C)[C@](C)(SC(F)F)[C@H](C)N1 C14H25ClF2N2O2S
C 1.8231 0.1792 -0.5934
C 0.0224 -2.3230 2.4694
C -0.8094 0.3439 -0.3495
F -3.8347 0.6708 2.1513
C -2.8393 0.5157 3.0651
N 0.2395 -0.3272 -3.3110
H 3.1304 1.5968 1.4911
H 1.3436 2.5261 -1.9884
H -0.3770 2.3371 -2.1089
H -1.5163 -1.3664 -3.0838
H 2.8597 -1.2809 0.5322
C -0.9857 -0.4626 1.0121
H -0.3175 -1.8233 3.3772
S -1.1815 0.7151 2.4294
N 1.3571 -0.4234 1.7382
H 4.3237 0.6676 0.5685
H -2.9449 1.2944 3.8200
Cl 0.7798 2.4549 0.5221
H 0.2375 -0.7165 -4.2429
C 0.2643 -1.3076 1.3603
C 0.8025 1.0020 -3.3175
C 0.5517 1.7794 -2.0122
O -0.9146 -0.7318 -1.2950
H 2.5010 0.1182 -3.1869
H 2.6139 0.7271 -1.1085
H -1.7049 0.3743 -2.8445
H 0.3916 1.6288 -4.1170
H -1.8869 -2.2429 0.2304
O 2.1716 0.8934 -3.6501
H 1.7517 -0.7059 2.6241
C 0.5740 1.0684 -0.6337
H -2.4785 -1.8049 1.8327
H -3.0479 -0.9393 0.4170
C -1.9675 1.3362 -0.4844
C -1.0421 -0.4780 -2.6723
F -3.0775 -0.6815 3.6727
C 2.4036 -0.2996 0.7453
C 3.5056 0.5984 1.2850
H -2.1364 1.6399 -1.5124
H -0.7109 -3.0750 2.1925
H 0.5185 -1.8586 0.4469
C -2.1830 -1.4127 0.8670
H -2.8897 0.9012 -0.1153
H -1.7634 2.2295 0.0970
H 1.5755 -0.6826 -1.2148
H 3.9076 0.1814 2.2100
H 0.9602 -2.8361 2.6852

C[C@@H]1C[C@@]2(Cl)C[C@@H](O)NCO[C@]2(C)[C@](C)(SC(F)F)[C@H](C)N1, C14H25ClF2N2O2S:

Rotational constants (GHz): 0.310, 0.236, 0.180

47
C[C@@H]1C[C@@]2(Cl)C[C@@H](O)NCO[C@]2(C)[C@](C)(SC(F)F)[C@H](C)N1 C14H25ClF2N2O2S
H 2.1106 0.9201 -3.0510
C -1.6433 -0.2069 -3.2606
C -0.5550 -2.2182 -1.4221
H 3.6073 0.2830 -0.6547
F -2.1935 -1.3491 -3.7655
H -1.4716 -2.6196 -1.8412
H -1.3327 -0.3324 3.2359
S -2.0696 0.0974 -1.5435
C 2.2061 0.3426 -2.1325
C 2.6627 2.0750 -0.5090
C -2.7144 -2.3082 0.5016
H -2.0739 2.4440 2.2292
H -3.4617 -1.9241 -0.1912
H 1.9990 2.6408 -1.1676
H 0.1332 -2.0269 -2.2434
H 1.7894 2.5862 1.3505
H -1.5325 2.0164 3.8619
H 0.4817 1.4602 2.7198
H 2.5910 1.0352 1.3450
C -2.0487 1.6534 2.9738
N -2.1098 -0.0850 1.2927
H -3.1874 -2.4859 1.4679
H 2.5596 -0.6598 -2.3836
H -3.0748 -0.2135 1.5626
C 0.5205 -0.1838 -0.3690
C 1.5279 -1.2364 0.1410
O 0.8633 0.3155 -1.6597
C 1.9279 1.6800 0.7629
H -0.1147 -2.9794 -0.7781
H 1.8837 -1.8450 -0.6855
C -1.5862 -1.3006 0.6884
N 3.1711 0.9538 -1.2703
H -3.0738 1.4118 3.2592
C -0.8472 -0.9393 -0.6272
C 0.1204 0.6651 2.0656
H 4.3178 2.9941 -0.8287
H 0.7083 -0.2179 2.3267
C -1.3543 0.4162 2.4265
H -2.3553 -3.2639 0.1288
H 2.3861 -0.7943 0.6337
H 1.0607 -1.9085 0.8558
C 0.5289 1.0374 0.6321
H -0.5722 -0.2397 -3.4271
F -2.1792 0.8115 -3.9768
H -0.8523 -1.7652 1.3604
Cl -0.4977 2.3963 0.0347
O 3.7450 2.8675 -0.0682

C[C@@H]1C[C@]2(Cl)C[C@@H](O)NCO[C@@]2(C)[C@@](C)(SC(F)F)[C@H](C)N1, C14H25ClF2N2O2S:

Rotational constants (GHz): 0.355, 0.198, 0.153

47
C[C@@H]1C[C@]2(Cl)C[C@@H](O)NCO[C@@]2(C)[C@@](C)(SC(F)F)[C@H](C)N1 C14H25ClF2N2O2S
H 2.7163 0.2994 -3.6178
C 1.3179 -0.5477 -1.4272
C 1.4336 -2.8990 1.7186
H 0.6609 2.6761 -2.0091
O -0.1550 -0.2460 2.0365
H -2.2594 1.4187 -1.5810
O 2.5914 -3.6860 1.8864
H 0.0137 -0.8145 3.9227
C -0.0560 1.9459 -0.2567
C -1.9140 0.4851 -1.1416
H -1.3487 -0.0123 -1.9226
H -0.8744 -2.6155 0.8767
H 0.9790 0.4976 -3.9193
H 2.0793 -1.3627 2.8830
H 0.5477 -3.5411 1.7477
H 2.1813 -1.1297 -1.7562
H 0.4511 -0.9563 -1.9524
C -3.5160 2.0592 0.7258
N 1.3029 -2.0100 2.8507
F -4.0890 2.8363 1.6786
H 2.0150 1.9127 -3.7263
S -2.1394 1.2158 1.5224
H 1.0305 -2.9113 -0.3979
H -1.2760 -1.9234 -0.6783
F -4.4829 1.1985 0.3054
H 2.6260 -2.3417 0.0422
C 1.5727 -2.2817 0.3106
H -2.7806 -0.1135 -0.8827
H 2.5551 -4.0353 2.7813
H -2.2070 -1.4769 0.7567
H -1.1285 3.5537 0.7443
C -1.2111 -1.7117 0.3863
C 0.0585 -1.3142 2.9596
H 2.4753 1.2311 -1.3685
H 0.7426 1.9327 0.4873
C 1.5700 0.8852 -1.8788
H 0.1041 4.0731 -0.3971
H -0.7557 -2.0377 2.8983
C 1.8366 0.8952 -3.3767
H -1.4243 3.4545 -1.0081
C -0.6794 3.3353 -0.2196
C -0.2924 -0.5141 0.6473
Cl 2.4212 0.1635 0.9371
C -1.0372 0.7802 0.0820
N 0.4400 1.7675 -1.6258
C 1.1467 -0.8213 0.0727
H -3.2426 2.6862 -0.1166

C[C@@H]1C[C@@]2(N)CS[C@H](CN)[C@@H]12, C8H16N2S:

Rotational constants (GHz): 1.288, 0.814, 0.766

27
C[C@@H]1C[C@@]2(N)CS[C@H](CN)[C@@H]12 C8H16N2S
H 1.7373 -2.3548 1.0939
H -0.7539 0.4799 1.1421
H 0.4174 1.8485 -1.3075
C -0.5753 -0.6707 -0.7453
N -1.4842 -1.7169 -0.3274
H 1.0566 -0.0326 2.7121
H -2.1982 2.3572 0.2018
H 1.1942 -2.3551 2.6208
H 2.6735 -0.4439 2.1353
C 1.3514 0.3229 0.6326
N 1.1228 -1.8684 1.7373
C 0.6750 -1.3288 -1.3477
C -0.1127 0.4368 0.2579
H -2.3516 -1.3113 0.0006
H 1.7953 1.3125 0.7667
H -2.2930 0.4667 -1.4716
C -1.2118 0.4285 -1.6200
H -1.0048 0.3854 -2.6881
H 0.6360 -1.3540 -2.4351
H -1.0657 -2.2069 0.4574
C -1.2964 2.6937 -0.3128
H 0.7415 -2.3519 -0.9849
H -0.7243 3.3107 0.3816
H -1.6029 3.3254 -1.1473
C -0.4826 1.5113 -0.7915
C 1.6077 -0.4956 1.8902
S 2.1488 -0.3884 -0.8512